**Conformers (computed, isolated molecules, atoms numbered as in the SMILES, hydrogens last, from a machine-learned potential, ±0.1 kcal/mol)**

FCC/C=C\Cc1ccccc1

conformer: shape, ΔE (kcal/mol)
1: F1-C2-C3-C4 -67°; C2-C3-C4-C5 114°; C4-C5-C6-C7 -122°; C5-C6-C7-C8 62°, 0.00
2: F1-C2-C3-C4 176°; C2-C3-C4-C5 104°; C4-C5-C6-C7 120°; C5-C6-C7-C8 113°, 0.49
3: F1-C2-C3-C4 176°; C2-C3-C4-C5 111°; C4-C5-C6-C7 -109°; C5-C6-C7-C8 89°, 0.52
4: F1-C2-C3-C4 -177°; C2-C3-C4-C5 -102°; C4-C5-C6-C7 89°; C5-C6-C7-C8 -109°, 0.62
5: F1-C2-C3-C4 177°; C2-C3-C4-C5 101°; C4-C5-C6-C7 -76°; C5-C6-C7-C8 119°, 0.62

FCC/C=C/c1ccncc1

1: F1-C2-C3-C4 62°; C2-C3-C4-C5 121°; C4-C5-C6-C7 11°, 0.00
2: F1-C2-C3-C4 -68°; C2-C3-C4-C5 6°; C4-C5-C6-C7 15°, 0.81

Fc1ccc(/C=C\C[C@@H]2CO2)cc1

1: C4-C5-C6-C7 -137°; C6-C7-C8-C9 -113°; C7-C8-C9-C10 149°, 0.00
2: C4-C5-C6-C7 138°; C6-C7-C8-C9 108°; C7-C8-C9-C10 14°, 0.22
3: C4-C5-C6-C7 40°; C6-C7-C8-C9 134°; C7-C8-C9-C10 141°, 0.75
4: C4-C5-C6-C7 38°; C6-C7-C8-C9 136°; C7-C8-C9-C10 -96°, 1.12

Fc1ccc(/C=C/CCCl)cc1

1: C4-C5-C6-C7 9°; C6-C7-C8-C9 119°; C7-C8-C9-Cl10 64°, 0.00
2: C4-C5-C6-C7 166°; C6-C7-C8-C9 113°; C7-C8-C9-Cl10 178°, 0.08
3: C4-C5-C6-C7 15°; C6-C7-C8-C9 0°; C7-C8-C9-Cl10 179°, 0.91
4: C4-C5-C6-C7 -164°; C6-C7-C8-C9 0°; C7-C8-C9-Cl10 -71°, 1.09

Fc1ccc(/C=C/Cc2ccco2)cc1

1: C4-C5-C6-C7 -14°; C6-C7-C8-C9 116°; C7-C8-C9-C10 -16°, 0.00
2: C4-C5-C6-C7 8°; C6-C7-C8-C9 115°; C7-C8-C9-C10 -17°, 0.00
3: C4-C5-C6-C7 -19°; C6-C7-C8-C9 -6°; C7-C8-C9-C10 104°, 0.23
4: C4-C5-C6-C7 -167°; C6-C7-C8-C9 121°; C7-C8-C9-C10 -111°, 0.35

Fc1ccc(/C=C\Cc2ccco2)cc1

1: C4-C5-C6-C7 144°; C6-C7-C8-C9 102°; C7-C8-C9-C10 -12°, 0.00
2: C4-C5-C6-C7 137°; C6-C7-C8-C9 114°; C7-C8-C9-C10 115°, 0.42
3: C4-C5-C6-C7 45°; C6-C7-C8-C9 -109°; C7-C8-C9-C10 121°, 0.84